Computed deprotonation enthalpies (isolated molecules, 298.15 K, machine-learned potential, ±0.6 kcal/mol)

CS(=O)(=O)C=COCC1CO1:

| ion formed | atom | deprotonation enthalpy (kcal/mol) |
| --- | --- | --- |
| [CH2-]S(=O)(=O)C=COCC1CO1 | C | 365.0 |

CS(=O)(=O)C=COCCc1ccccc1:

| ion formed | atom | deprotonation enthalpy (kcal/mol) |
| --- | --- | --- |
| [CH2-]S(=O)(=O)C=COCCc1ccccc1 | C | 368.1 |

CS(=O)(=O)COC=Cc1ccc(N)cc1:

| ion formed | atom | deprotonation enthalpy (kcal/mol) |
| --- | --- | --- |
| CS(=O)(=O)COC=Cc1ccc([NH-])cc1 | N | 355.2 |
| CS(=O)(=O)[CH-]OC=Cc1ccc(N)cc1 | C | 359.6 |
| [CH2-]S(=O)(=O)COC=Cc1ccc(N)cc1 | C | 360.0 |

CS(=O)C=COCc1ccc(Cl)cc1:

| ion formed | atom | deprotonation enthalpy (kcal/mol) |
| --- | --- | --- |
| [CH2-]S(=O)C=COCc1ccc(Cl)cc1 | C | 372.3 |